**Conformers (calculated, isolated molecules, atoms numbered as in the SMILES, hydrogens last, from a machine-learned potential, ±0.4 kJ/mol)**

**O=C(Oc1nccc2[nH]c3c(c12)CS3)c1csnn1**

| conformer | shape | ΔE (kJ/mol) |
| --- | --- | --- |
| 1 | O1-C2-O3-C4 2°; C2-O3-C4-N5 -132°; O1-C2-C15-C16 172° | 0.0 |
| 2 | O1-C2-O3-C4 -2°; C2-O3-C4-N5 -84°; O1-C2-C15-C16 7° | 3.5 |
| 3 | O1-C2-O3-C4 5°; C2-O3-C4-N5 75°; O1-C2-C15-C16 -7° | 3.6 |
| 4 | O1-C2-O3-C4 141°; C2-O3-C4-N5 -32°; O1-C2-C15-C16 -19° | 7.2 |

**O=C(Oc1nccc2c1CCCC2)N1CCCCC1**

| conformer | shape | ΔE (kJ/mol) |
| --- | --- | --- |
| 1 | O1-C2-O3-C4 3°; C2-O3-C4-N5 105°; O1-C2-N14-C15 -165° | 0.0 |
| 2 | O1-C2-O3-C4 6°; C2-O3-C4-N5 98°; O1-C2-N14-C15 11° | 2.2 |
| 3 | O1-C2-O3-C4 -2°; C2-O3-C4-N5 -111°; O1-C2-N14-C15 11° | 13.6 |
| 4 | O1-C2-O3-C4 -5°; C2-O3-C4-N5 -101°; O1-C2-N14-C15 -5° | 19.6 |
| 5 | O1-C2-O3-C4 0°; C2-O3-C4-N5 -104°; O1-C2-N14-C15 9° | 19.7 |

**O=C(Oc1nccc2nccnc12)c1cnnc2ccccc12**

| conformer | shape | ΔE (kJ/mol) |
| --- | --- | --- |
| 1 | O1-C2-O3-C4 -11°; C2-O3-C4-N5 113°; O1-C2-C14-C15 156° | 0.0 |
| 2 | O1-C2-O3-C4 -6°; C2-O3-C4-N5 112°; O1-C2-C14-C15 -165° | 0.5 |
| 3 | O1-C2-O3-C4 -9°; C2-O3-C4-N5 108°; O1-C2-C14-C15 -39° | 4.2 |
| 4 | O1-C2-O3-C4 -5°; C2-O3-C4-N5 113°; O1-C2-C14-C15 30° | 4.4 |